Conformers of C#CON(C)[C@@H]1O[C@@H]2NCC[C@H](N(C)[C@@H]3C[N@]3C)[C@@H]2[C@H]1OCC, calculated (isolated molecules, atoms numbered as in the SMILES, hydrogens last, ±0.1 kcal/mol)

conformer: shape, relative energy (kcal/mol)
1: C2-O3-N4-C5 149°; O3-N4-C6-O7 -72°; C11-C12-N13-C14 171°; C12-N13-C15-C16 -89°; C19-C20-O21-C22 -158°; O7 on C8 equatorial; N13 on C12 equatorial; C20 on C19 axial, 0.00
2: C2-O3-N4-C5 149°; O3-N4-C6-O7 -73°; C11-C12-N13-C14 176°; C12-N13-C15-C16 169°; C19-C20-O21-C22 -169°; O7 on C8 equatorial; N13 on C12 equatorial; C20 on C19 axial, 0.40
3: C2-O3-N4-C5 -115°; O3-N4-C6-O7 59°; C11-C12-N13-C14 -44°; C12-N13-C15-C16 153°; C19-C20-O21-C22 -164°, 3.41
4: C2-O3-N4-C5 111°; O3-N4-C6-O7 -173°; C11-C12-N13-C14 -42°; C12-N13-C15-C16 153°; C19-C20-O21-C22 -177°; O7 on C8 equatorial; N13 on C12 equatorial; C20 on C19 axial, 3.93
5: C2-O3-N4-C5 122°; O3-N4-C6-O7 -169°; C11-C12-N13-C14 172°; C12-N13-C15-C16 138°; C19-C20-O21-C22 -159°; O7 on C8 equatorial; N13 on C12 equatorial; C20 on C19 axial, 5.08